Computed acidities (isolated molecules, 298.15 K, ±0.02 eV)

**CCc1cc(CN)[nH]n1**

ion formed: atom | deprotonation enthalpy (eV)
CCc1cc(CN)[n-]n1: N | 15.277
CCc1cc(C[NH-])[nH]n1: N | 16.557

**CCc1cc(CN)n[nH]1**

CCc1cc(CN)n[n-]1: N | 15.214
CCc1cc(C[NH-])n[nH]1: N | 17.177

**CCc1cc(CO)n[nH]1**

CCc1cc(CO)n[n-]1: N | 15.060
CCc1cc(C[O-])n[nH]1: O | 16.337

**CCc1cc(Cc2ccccc2)[nH]n1**

CCc1cc(Cc2ccccc2)[n-]n1: N | 15.214

**CCc1cc(N(C)C)n[nH]1**

CCc1cc(N(C)C)n[n-]1: N | 15.382

**CCc1cc(NC(C)=O)[nH]n1**

CCc1cc([N-]C(C)=O)[nH]n1: N | 14.698
CCc1cc(NC(C)=O)[n-]n1: N | 14.976
[CH2-]C(=O)Nc1cc(CC)n[nH]1: C | 15.611

**CCc1cc(S)[nH]n1**

CCc1cc([S-])[nH]n1: S | 14.417
CCc1cc(S)[n-]n1: N | 15.072

**CCc1cc[nH]n1**

CCc1cc[n-]n1: N | 15.384

**CCc1ccn[nH]1**

CCc1ccn[n-]1: N | 15.366

**CN(C)c1cc(C(C)(C)C)n[nH]1**

CN(C)c1cc(C(C)(C)C)n[n-]1: N | 15.234

**CN(C)c1cc(C(N)=O)[nH]n1**

CN(C)c1cc(C(N)=O)[n-]n1: N | 14.801
CN(C)c1cc(C([NH-])=O)[nH]n1: N | 15.136

**CN(C)c1cc(C(N)=O)n[nH]1**

CN(C)c1cc(C(N)=O)n[n-]1: N | 14.763
CN(C)c1cc(C([NH-])=O)n[nH]1: N | 15.834